## Bonds broken and formed, calculated (isolated molecules, 298.15 K, bond dissociation enthalpies in kJ/mol, machine-learned potential, ±2 kJ/mol)

CC(CC(N)=O)C1CC1 + F → CC(F)C1CC1 + CC(N)=O; broken C-C in CC(CC(N)=O)C1CC1 352, F-H in F 570; formed C-F in CC(F)C1CC1 475, C-H in CC(N)=O 412; ΔH 922 - 887 = 35 kJ/mol

CC(CC1CC1)C1CC1 + [H][H] → C1CC1 + CCCC1CC1; broken C-C in CC(CC1CC1)C1CC1 408, H-H in [H][H] 435; formed C-H in C1CC1 455, C-H in CCCC1CC1 413; ΔH 843 - 868 = -25 kJ/mol

CC(CC1CC1)[N+](=O)[O-] + Br → CC(Br)CC1CC1 + O=[NH+][O-]; broken C-N in CC(CC1CC1)[N+](=O)[O-] 267, Br-H in Br 365; formed C-Br in CC(Br)CC1CC1 301, N-H in O=[NH+][O-] 294; ΔH 632 - 595 = 37 kJ/mol